**Deprotonation enthalpies (computed, isolated molecules, 298.15 K, machine-learned potential, ±0.5 kcal/mol)**

**C#CC1CC(Cl)CO1**

{"ion_formed": "[C-]#CC1CC(Cl)CO1", "atom": "C", "deprotonation_enthalpy_kcal_per_mol": 368.6}

**C#CC1CC(F)CO1**

{"ion_formed": "[C-]#CC1CC(F)CO1", "atom": "C", "deprotonation_enthalpy_kcal_per_mol": 370.0}

**C#CC1CC(N)CO1**

{"ion_formed": "[C-]#CC1CC(N)CO1", "atom": "C", "deprotonation_enthalpy_kcal_per_mol": 370.0}
{"ion_formed": "C#CC1CC([NH-])CO1", "atom": "N", "deprotonation_enthalpy_kcal_per_mol": 386.0}

**C#CC1CC(OC(C)=O)CO1**

{"ion_formed": "C#CC1CC(OC([CH2-])=O)CO1", "atom": "C", "deprotonation_enthalpy_kcal_per_mol": 364.8}
{"ion_formed": "[C-]#CC1CC(OC(C)=O)CO1", "atom": "C", "deprotonation_enthalpy_kcal_per_mol": 371.2}

**C#CC1CC(OC)CO1**

{"ion_formed": "[C-]#CC1CC(OC)CO1", "atom": "C", "deprotonation_enthalpy_kcal_per_mol": 372.5}

**C#CC1CC(S(C)(=O)=O)CO1**

{"ion_formed": "C#CC1C[C-](S(C)(=O)=O)CO1", "atom": "C", "deprotonation_enthalpy_kcal_per_mol": 359.5}
{"ion_formed": "C#CC1CC(S([CH2-])(=O)=O)CO1", "atom": "C", "deprotonation_enthalpy_kcal_per_mol": 359.6}
{"ion_formed": "[C-]#CC1CC(S(C)(=O)=O)CO1", "atom": "C", "deprotonation_enthalpy_kcal_per_mol": 361.6}

**C#CC1CC(S)CO1**

{"ion_formed": "C#CC1CC([S-])CO1", "atom": "S", "deprotonation_enthalpy_kcal_per_mol": 344.5}
{"ion_formed": "[C-]#CC1CC(S)CO1", "atom": "C", "deprotonation_enthalpy_kcal_per_mol": 366.9}

**C#CC1CC([N+](=O)[O-])CO1**

{"ion_formed": "C#CC1C[C-]([N+](=O)[O-])CO1", "atom": "C", "deprotonation_enthalpy_kcal_per_mol": 348.3}
{"ion_formed": "[C-]#CC1CC([N+](=O)[O-])CO1", "atom": "C", "deprotonation_enthalpy_kcal_per_mol": 364.4}

**C#CC1CC(c2ccccc2)CO1**

{"ion_formed": "[C-]#CC1CC(c2ccccc2)CO1", "atom": "C", "deprotonation_enthalpy_kcal_per_mol": 369.7}

**C#CC1COC(Br)C1**

{"ion_formed": "[C-]#CC1COC(Br)C1", "atom": "C", "deprotonation_enthalpy_kcal_per_mol": 370.4}

**C#CC1COC(C#N)C1**

{"ion_formed": "[C-]#CC1COC(C#N)C1", "atom": "C", "deprotonation_enthalpy_kcal_per_mol": 367.9}
{"ion_formed": "C#CC1CO[C-](C#N)C1", "atom": "C", "deprotonation_enthalpy_kcal_per_mol": 370.0}

**C#CC1COC(C(=O)O)C1**

{"ion_formed": "C#CC1COC(C(=O)[O-])C1", "atom": "O", "deprotonation_enthalpy_kcal_per_mol": 337.9}
{"ion_formed": "C#CC1CO[C-](C(=O)O)C1", "atom": "C", "deprotonation_enthalpy_kcal_per_mol": 367.9}
{"ion_formed": "[C-]#CC1COC(C(=O)O)C1", "atom": "C", "deprotonation_enthalpy_kcal_per_mol": 368.0}